# Computed conformers (isolated molecules, atoms numbered as in the SMILES, hydrogens last, machine-learned potential, ±0.1 kcal/mol)

## CCOC(=O)CCc1ccccc1

conformer	shape	relative energy (kcal/mol)
1	C1-C2-O3-C4 -82°; C2-O3-C4-O5 -2°; O3-C4-C6-C7 -132°; C4-C6-C7-C8 64°; C6-C7-C8-C9 83°	0.00
2	C1-C2-O3-C4 178°; C2-O3-C4-O5 -1°; O3-C4-C6-C7 144°; C4-C6-C7-C8 -69°; C6-C7-C8-C9 -83°	0.24
3	C1-C2-O3-C4 -175°; C2-O3-C4-O5 -1°; O3-C4-C6-C7 -128°; C4-C6-C7-C8 63°; C6-C7-C8-C9 -94°	0.29
4	C1-C2-O3-C4 82°; C2-O3-C4-O5 1°; O3-C4-C6-C7 -144°; C4-C6-C7-C8 68°; C6-C7-C8-C9 -94°	0.38
5	C1-C2-O3-C4 179°; C2-O3-C4-O5 0°; O3-C4-C6-C7 -179°; C4-C6-C7-C8 -180°; C6-C7-C8-C9 -90°	0.75

## CC(C)c1cccc(/C=C\c2ccccc2)c1

conformer	shape	relative energy (kcal/mol)
1	C1-C2-C4-C5 124°; C7-C8-C9-C10 148°; C9-C10-C11-C12 138°	0.00
2	C1-C2-C4-C5 135°; C7-C8-C9-C10 144°; C9-C10-C11-C12 138°	0.12
3	C1-C2-C4-C5 -39°; C7-C8-C9-C10 -140°; C9-C10-C11-C12 42°	0.48
4	C1-C2-C4-C5 -63°; C7-C8-C9-C10 -40°; C9-C10-C11-C12 -39°	0.89
5	C1-C2-C4-C5 -59°; C7-C8-C9-C10 39°; C9-C10-C11-C12 -146°	0.92

## O=CCC(=O)OCCc1ccccc1

conformer	shape	relative energy (kcal/mol)
1	O1-C2-C3-C4 -142°; C2-C3-C4-O5 -57°; C3-C4-O6-C7 -171°; C4-O6-C7-C8 102°; O6-C7-C8-C9 -60°	0.00
2	O1-C2-C3-C4 137°; C2-C3-C4-O5 7°; C3-C4-O6-C7 179°; C4-O6-C7-C8 -82°; O6-C7-C8-C9 -178°	1.05
3	O1-C2-C3-C4 -137°; C2-C3-C4-O5 -11°; C3-C4-O6-C7 172°; C4-O6-C7-C8 -103°; O6-C7-C8-C9 59°	1.09
4	O1-C2-C3-C4 -140°; C2-C3-C4-O5 -14°; C3-C4-O6-C7 177°; C4-O6-C7-C8 -74°; O6-C7-C8-C9 -52°	1.31
5	O1-C2-C3-C4 138°; C2-C3-C4-O5 7°; C3-C4-O6-C7 -179°; C4-O6-C7-C8 180°; O6-C7-C8-C9 180°	1.52

## C#C[C@H]1COC[C@H](Cl)C1

conformer	shape	relative energy (kcal/mol)
1	C2 on C3 axial; Cl8 on C7 equatorial	0.00
2	C2 on C3 equatorial; Cl8 on C7 axial	0.04
3	differs in other angles	4.64